Computed enthalpies of isomers (gas phase, 298.15 K, from a machine-learned potential, ±1.1 kJ/mol)

**C10H8ClN**

| isomer | ΔH relative to the lowest isomer listed (kJ/mol) |
| --- | --- |
| N#CC/C=C\c1cccc(Cl)c1 | 9 |
| N#CC/C=C/c1cccc(Cl)c1 | 0 |

**C16H28N2OS2Si**

| isomer | ΔH relative to the lowest isomer listed (kJ/mol) |
| --- | --- |
| C[Si](C)(CCS[C@@]12CCCOCC[C@@H]1CCS2)c1cn[nH]c1 | 5 |
| C[Si](C)(CCS[C@@]12CCCOCC[C@H]1CCS2)c1cn[nH]c1 | 0 |